# Reaction thermochemistry (calculated, isolated molecules, 298.15 K, ±0.5 to 1 kcal/mol)

| reaction | reaction enthalpy (kcal/mol) | Gibbs energy of reaction (kcal/mol) |
| --- | --- | --- |
| N#Cc1ccc(CC(O)(O)C(F)(F)F)cc1 + O[N+](=O)[O-] → N#Cc1ccc(CC(O)(O)C(F)(F)F)c([N+](=O)[O-])c1 + O | -26.2 | -24.0 |
| N#Cc1ccc(CC(O)(O)C(F)(F)F)cc1 + ClCl → N#Cc1ccc(CC(O)(O)C(F)(F)F)cc1Cl + Cl | -27.0 | -26.3 |
| N#Cc1ccc(CC(O)(O)C(F)(F)F)cc1 + C → CC(O)(O)Cc1ccc(C#N)cc1 + FC(F)F | 2.6 | 0.5 |
| N#Cc1ccc(CC(O)(O)C(F)(F)F)cc1 + O → NC(=O)c1ccc(CC(O)(O)C(F)(F)F)cc1 | -18.0 | -6.5 |
| N#Cc1ccc(CC(O)(O)C(F)(F)F)cc1 + ClCl → N#Cc1ccc(C(Cl)C(O)(O)C(F)(F)F)cc1 + Cl | -24.5 | -23.5 |
| N#Cc1ccc(CC(O)(O)C(F)(F)F)cc1 → N#Cc1ccc(C=C(O)C(F)(F)F)cc1 + O | 16.1 | 4.2 |
| N#Cc1ccc(CC(O)(O)C(F)(F)F)cc1 + O[N+](=O)[O-] → N#Cc1ccc(CC(O)(O)C(F)(F)F)cc1[N+](=O)[O-] + O | -22.7 | -21.0 |
| N#Cc1ccc(CC(O)(O)C(F)(F)F)cc1 + C → CC(O)(O)C(F)(F)F + Cc1ccc(C#N)cc1 | 2.3 | -1.1 |
| N#Cc1ccc(CC(O)(O)O)cc1 → N#Cc1ccc(C=C(O)O)cc1 + O | 17.3 | 6.1 |
| N#Cc1ccc(CC(O)(O)O)cc1 + C → CCc1ccc(C#N)cc1 + OC(O)O | 8.8 | 6.0 |
| N#Cc1ccc(CC(O)(O)O)cc1 + ClCl → N#Cc1ccc(C(Cl)C(O)(O)O)cc1 + Cl | -26.9 | -25.7 |
| N#Cc1ccc(CC(O)(O)O)cc1 + ClCl → N#Cc1ccc(CC(O)(O)O)cc1Cl + Cl | -27.2 | -26.8 |
| N#Cc1ccc(CC(O)(O)O)cc1 + O[N+](=O)[O-] → N#Cc1ccc(CC(O)(O)O)c([N+](=O)[O-])c1 + O | -27.1 | -24.7 |
| N#Cc1ccc(CC(O)(O)O)cc1 + ClCl → N#Cc1ccc(CC(O)(O)O)c(Cl)c1 + Cl | -28.6 | -27.6 |
| N#Cc1ccc(CC(O)(O)O)cc1 + C → CC(O)(O)O + Cc1ccc(C#N)cc1 | 2.9 | -0.3 |
| N#Cc1ccc(CC(O)(O)O)cc1 + O → NC(=O)c1ccc(CC(O)(O)O)cc1 | -17.6 | -6.0 |
| N#Cc1ccc(CC(O)O)cc1 + ClCl → N#Cc1ccc(C(Cl)C(O)O)cc1 + Cl | -27.3 | -26.6 |
| N#Cc1ccc(CC(O)O)cc1 + O → NC(=O)c1ccc(CC(O)O)cc1 | -17.5 | -6.1 |
| N#Cc1ccc(CC(O)O)cc1 + C → CCc1ccc(C#N)cc1 + OCO | 8.5 | 6.3 |
| N#Cc1ccc(CC(O)O)cc1 → N#Cc1ccc(CC(=O)O)cc1 + [H][H] | 4.2 | -4.8 |
| N#Cc1ccc(CC(O)O)cc1 + ClCl → N#Cc1ccc(CC(O)(O)Cl)cc1 + Cl | -33.7 | -32.8 |
| N#Cc1ccc(CC(O)O)cc1 + ClCl → N#Cc1ccc(CC(O)O)cc1Cl + Cl | -27.3 | -26.6 |
| N#Cc1ccc(CC(O)O)cc1 + O[N+](=O)[O-] → N#Cc1ccc(CC(O)O)c([N+](=O)[O-])c1 + O | -25.6 | -23.7 |
| N#Cc1ccc(CC(O)O)cc1 → N#Cc1ccc(C=CO)cc1 + O | 14.0 | 2.7 |
| NC(=O)CC(O)O → NC(=O)CC(=O)O + [H][H] | 4.6 | -4.5 |
| NC(=O)CC(O)O + ClCl → NC(=O)C(Cl)C(O)O + Cl | -27.4 | -26.6 |
| NC(=O)CC(O)O + C → CCC(N)=O + OCO | 10.8 | 7.7 |
| NC(=O)CC(O)O + ClCl → NC(=O)CC(O)(O)Cl + Cl | -35.1 | -34.3 |
| NC(=O)CC(O)O → NC(=O)C=CO + O | 7.6 | -4.1 |
| NC(=O)CC(O)O + C → CCC(O)O + NC=O | 11.2 | 8.4 |
| NC(=O)CC(O)O + O → N + O=C(O)CC(O)O | 2.2 | 2.3 |
| NC(O)(O)CC1CO1 → NC(O)=CC1CO1 + O | 13.6 | 2.5 |
| NC(O)(O)CC1CO1 + ClCl → NC(O)(O)C(Cl)C1CO1 + Cl | -26.9 | -26.2 |
| NC(O)(O)CC1CO1 + ClCl → NC(O)(O)CC1(Cl)CO1 + Cl | -31.4 | -29.9 |
| NC(O)(O)CC1CO1 + C → CC(N)(O)O + CC1CO1 | 3.7 | 1.6 |
| NC(O)(O)CC1CO1 + C → CCC1CO1 + NC(O)O | 9.1 | 6.5 |
| NC(O)(O)CC1CO1 + O → NC(O)(O)CC(O)CO | -22.8 | -11.8 |
| NCC(O)(O)CB(O)O + C → CC(O)(O)CB(O)O + CN | 6.2 | 3.9 |
| NCC(O)(O)CB(O)O + C → CCB(O)O + NCC(O)O | 11.0 | 7.8 |
| NCC(O)(O)CB(O)O + ClCl → NCC(O)(O)C(Cl)B(O)O + Cl | -27.8 | -26.9 |
| NCC(O)(O)CB(O)O + ClCl → NC(Cl)C(O)(O)CB(O)O + Cl | -34.2 | -33.5 |
| NCC(O)(O)CB(O)O → NC=C(O)CB(O)O + O | 17.1 | 4.8 |
| NCC(O)(O)CB(O)O → NCC(O)=CB(O)O + O | 12.6 | 0.6 |
| NCCC(O)(O)Br + C → CCCN + OC(O)Br | 16.1 | 12.0 |
| NCCC(O)(O)Br → NCC=C(O)O + Br | 17.8 | 6.9 |
| NCCC(O)(O)Br + ClCl → NC(Cl)CC(O)(O)Br + Cl | -31.1 | -30.5 |
| NCCC(O)(O)Br + Cl → NCCC(O)(O)Cl + Br | 1.3 | 1.3 |
| NCCC(O)(O)Br + ClCl → NCC(Cl)C(O)(O)Br + Cl | -28.0 | -27.2 |
| NCCC(O)(O)Br + C → CC(O)(O)Br + CCN | 9.6 | 6.0 |
| NCCC(O)(O)Br → NCC=C(O)Br + O | 21.7 | 10.1 |
| NCCC(O)(O)Br + N → NCCC(N)(O)O + Br | 1.0 | 1.4 |
| NCCC(O)(O)CC(=O)O → NCCC(O)=CC(=O)O + O | 8.5 | -3.6 |
| NCCC(O)(O)CC(=O)O → NCC=C(O)CC(=O)O + O | 16.6 | 4.6 |
| NCCC(O)(O)CC(=O)O + C → CCC(=O)O + NCCC(O)O | 8.2 | 4.6 |
| NCCC(O)(O)CC(=O)O + CN → CNC(=O)CC(O)(O)CCN + O | -7.8 | -7.7 |
| NCCC(O)(O)CC(=O)O → CC(O)(O)CCN + O=C=O | -6.5 | -17.8 |
| NCCC(O)(O)CC(=O)O + C → CCC(O)(O)CCN + O=CO | 10.3 | 7.7 |
| NCCC(O)(O)CC(=O)O + ClCl → NC(Cl)CC(O)(O)CC(=O)O + Cl | -33.1 | -33.1 |
| NCCC(O)(O)CC(=O)O + CO → COC(=O)CC(O)(O)CCN + O | -3.8 | -3.1 |